# Geometry of C#C[C@@H]1CO[C@@H](C=C)C1, C8H10O, computed (gas phase, Å, at the energy minimum)

19
C8H10O
H 0.9734 1.7678 -1.9643
H 1.3005 2.4043 1.0127
C 0.0569 -1.1206 -1.0143
H 0.9669 3.4419 -1.1636
C 1.2164 1.7950 0.1187
C 0.1270 -0.2185 1.1553
C 1.3107 0.3131 0.3429
H 0.3978 -1.1381 1.6735
H 2.2576 0.0856 0.8375
C -2.8343 -2.1931 0.7514
O 1.2783 -0.4001 -0.8924
H 0.2267 -2.1824 -0.8189
C -0.8774 -0.5345 0.0445
H -0.3221 -1.0005 -2.0275
H -1.2969 0.4008 -0.3302
C 1.0367 2.3685 -1.0684
H -0.2488 0.4999 1.8799
H -3.6135 -2.8577 1.0304
C -1.9560 -1.4314 0.4330

Rotational constants (GHz): 3.719, 1.005, 0.959